# Tautomers (computed, isolated molecules, 298.15 K, machine-learned potential, ±0.02 eV)

{"tautomer_a": "CC(=O)N(C)CCN", "tautomer_b": "C=C(O)N(C)CCN", "delta_h_a_to_b_ev": 1.060, "delta_g_a_to_b_ev": 1.054}
{"tautomer_a": "CC(C)c1nc(S(C)(=O)=O)c[nH]1", "tautomer_b": "CC(C)=C1NC=C(S(C)(=O)=O)N1", "delta_h_a_to_b_ev": 1.150, "delta_g_a_to_b_ev": 1.086}
{"tautomer_a": "CC(C)c1nc(S(C)(=O)=O)c[nH]1", "tautomer_b": "CC(C)c1ncc(S(C)(=O)=O)[nH]1", "delta_h_a_to_b_ev": 0.028, "delta_g_a_to_b_ev": 0.030}
{"tautomer_a": "CC(=O)c1cc(S)cc(-c2ccccc2)n1", "tautomer_b": "C=C(O)c1cc(=S)cc(-c2ccccc2)[nH]1", "delta_h_a_to_b_ev": 0.796, "delta_g_a_to_b_ev": 0.833}
{"tautomer_a": "CC(=O)c1cc(S)cc(-c2ccccc2)n1", "tautomer_b": "C=C(O)C1=NC(c2ccccc2)=CC(=S)C1", "delta_h_a_to_b_ev": 1.287, "delta_g_a_to_b_ev": 1.320}
{"tautomer_a": "CC(=O)c1cc(S)cc(-c2ccccc2)n1", "tautomer_b": "CC(=O)c1cc(=S)cc(-c2ccccc2)[nH]1", "delta_h_a_to_b_ev": 0.187, "delta_g_a_to_b_ev": 0.209}
{"tautomer_a": "CC(=O)c1cc(S)cc(-c2ccccc2)n1", "tautomer_b": "CC(=O)C1=NC(c2ccccc2)=CC(=S)C1", "delta_h_a_to_b_ev": 1.034, "delta_g_a_to_b_ev": 1.023}
{"tautomer_a": "CC(=O)c1ccnc(C(N)=O)n1", "tautomer_b": "C=C(O)c1ccnc(C(=N)O)n1", "delta_h_a_to_b_ev": 0.810, "delta_g_a_to_b_ev": 0.870}
{"tautomer_a": "CC(=O)c1ccnc(C(N)=O)n1", "tautomer_b": "CC(=O)c1ccnc(C(=N)O)n1", "delta_h_a_to_b_ev": 0.504, "delta_g_a_to_b_ev": 0.533}
{"tautomer_a": "CC(=O)c1ccnc(C(N)=O)n1", "tautomer_b": "C=C(O)c1ccnc(C(N)=O)n1", "delta_h_a_to_b_ev": 0.295, "delta_g_a_to_b_ev": 0.332}
{"tautomer_a": "O=CC1NC1c1ccccc1", "tautomer_b": "OC=C1NC1c1ccccc1", "delta_h_a_to_b_ev": 0.925, "delta_g_a_to_b_ev": 0.910}
{"tautomer_a": "CC(=O)NCOC(=O)NCC(=O)O", "tautomer_b": "CC(O)=NCOC(O)=NCC(=O)O", "delta_h_a_to_b_ev": 1.378, "delta_g_a_to_b_ev": 1.446}
{"tautomer_a": "CC(=O)NCOC(=O)NCC(=O)O", "tautomer_b": "CC(=O)NCOC(O)=NC=C(O)O", "delta_h_a_to_b_ev": 1.658, "delta_g_a_to_b_ev": 1.700}
{"tautomer_a": "CC(=O)NCOC(=O)NCC(=O)O", "tautomer_b": "C=C(O)NCOC(O)=NCC(=O)O", "delta_h_a_to_b_ev": 1.817, "delta_g_a_to_b_ev": 1.896}
{"tautomer_a": "CC(=O)NCOC(=O)NCC(=O)O", "tautomer_b": "C=C(O)NCOC(=O)NCC(=O)O", "delta_h_a_to_b_ev": 1.142, "delta_g_a_to_b_ev": 1.173}